Electron affinities of radicals, calculated (gas phase, 298.15 K, ±0.5 kcal/mol)

radical: anion | electron affinity (kcal/mol)
CSC(=O)[CH]N(C)C: CSC(=O)[CH-]N(C)C | 32.9
CSC(=O)[CH]NC(C)=O: CSC(=O)[CH-]NC(C)=O | 45.7
CSC(=O)C[N]C(C)=O: CSC(=O)C[N-]C(C)=O | 72.7
[CH2]C(=O)NCC(=O)SC: [CH2-]C(=O)NCC(=O)SC | 39.6
CSC(=O)[CH]P(C)C: CSC(=O)[CH-]P(C)C | 52.8